# Computed conformers of C[Si](C)(C)[C@@H]1CC[C@]2(N)OCS[C@@H]12 (gas phase, atoms numbered as in the SMILES, hydrogens last, machine-learned potential, ±0.1 kcal/mol)

conformer: shape, relative energy (kcal/mol)
1: C1-Si2-C5-C6 -178°; C7-C8-N9-H28 166°, 0.00
2: C1-Si2-C5-C6 62°; C7-C8-N9-H28 141°, 1.80